**Computed enthalpies of homolysis (isolated molecules, 298.15 K, some bonds left out, from a machine-learned potential, ±1.8 kJ/mol)**

CC(=O)C=C=O:

| bond | radicals formed | enthalpy of homolysis (kJ/mol) |
| --- | --- | --- |
| C-C | methyl radical, [CH3] + O=[C]C=C=O | 352 |
| C-C | acetyl radical, C[C]=O + [CH]=C=O | 385 |
| C-H | [CH2]C(=O)C=C=O + hydrogen atom, [H] | 405 |
| C-H | CC(=O)[C]=C=O + hydrogen atom, [H] | 447 |

CC(=O)CC=C=O:

| bond | radicals formed | enthalpy of homolysis (kJ/mol) |
| --- | --- | --- |
| C-C | acetyl radical, C[C]=O + [CH2]C=C=O | 305 |
| C-H | CC(=O)[CH]C=C=O + hydrogen atom, [H] | 336 |
| C-C | methyl radical, [CH3] + O=[C]CC=C=O | 360 |
| C-C | [CH2]C(C)=O + [CH]=C=O | 365 |
| C-H | [CH2]C(=O)CC=C=O + hydrogen atom, [H] | 409 |
| C-H | CC(=O)C[C]=C=O + hydrogen atom, [H] | 432 |

CC(=O)NC=C=O:

| bond | radicals formed | enthalpy of homolysis (kJ/mol) |
| --- | --- | --- |
| C-N | acetyl radical, C[C]=O + [NH]C=C=O | 329 |
| C-H | CC(=O)N[C]=C=O + hydrogen atom, [H] | 380 |
| C-C | methyl radical, [CH3] + O=[C]NC=C=O | 385 |
| C-N | CC([NH])=O + [CH]=C=O | 393 |

CC(=O)OC=C=O:

| bond | radicals formed | enthalpy of homolysis (kJ/mol) |
| --- | --- | --- |
| C-O | acetyl radical, C[C]=O + [O]C=C=O | 283 |
| C-O | CC([O])=O + [CH]=C=O | 344 |
| C-C | methyl radical, [CH3] + O=[C]OC=C=O | 410 |
| C-H | CC(=O)O[C]=C=O + hydrogen atom, [H] | 418 |
| C-H | [CH2]C(=O)OC=C=O + hydrogen atom, [H] | 423 |